Reaction enthalpies from bond strengths, calculated (gas phase, 298.15 K, bond dissociation enthalpies in kJ/mol, ±2 kJ/mol):

O=C(O)CNC(=O)c1cccc([N+](=O)[O-])c1 + C (methane) -> Cc1cccc(C(=O)NCC(=O)O)c1 + O=[NH+][O-]: ΔH 15.5 kJ/mol
  broken: C-N in O=C(O)CNC(=O)c1cccc([N+](=O)[O-])c1 305.1, C-H in C (methane) 438.0
  formed: C-C in Cc1cccc(C(=O)NCC(=O)O)c1 433.1, N-H in O=[NH+][O-] 294.5

COCC=CCOC(C)=O + [H][H] (hydrogen) -> COCC=CCO + CC=O (acetaldehyde): ΔH 39.9 kJ/mol
  broken: O-C in COCC=CCOC(C)=O 416.1, H-H in [H][H] (hydrogen) 435.4
  formed: O-H in COCC=CCO 438.7, C-H in CC=O (acetaldehyde) 372.9